Isomers, calculated (gas phase, 298.15 K)

C12H11NO (±1 kJ/mol):

isomer,relative enthalpy (kJ/mol)
N#C[C@@H](C=O)/C=C/Cc1ccccc1,0
N#C[C@@H](C=O)/C=C\Cc1ccccc1,9

C11H11N (±0.9 kJ/mol):

isomer,relative enthalpy (kJ/mol)
C#C/C=N/CCc1ccccc1,0
C#C/C=N\CCc1ccccc1,0

C7H13O4P (±2 kJ/mol):

isomer,relative enthalpy (kJ/mol)
C=CCC(=O)CP(=O)(OC)OC,0
C=CC/C=C\OP(=O)(OC)OC,2
CP(C)C[C@@H](CC(=O)O)C(=O)O,34
COC(=O)[C@@H](O)C(=O)CP(C)C,156